**Proton affinities of CC1CCCC(C#N)N1 (calculated, isolated molecules, 298.15 K, ±0.5 kcal/mol)**

ion formed	atom	proton affinity (kcal/mol)
CC1CCCC(C#N)[NH2+]1	N	215.1
CC1CCCC(C#[NH+])N1	N	193.6